## Tautomers, computed (isolated molecules, 298.15 K, ±0.03 eV)

tautomer A	tautomer B	ΔH (A to B) (eV)	ΔG (A to B) (eV)
CCN=C(O)c1cccc([N+](=O)[O-])c1	CCNC(=O)c1cccc([N+](=O)[O-])c1	-0.580	-0.587